Calculated conformers (gas phase, atoms numbered as in the SMILES, hydrogens last, ±0.4 kJ/mol)

**CN(C)CSC(=O)Cc1ccc([N+](=O)[O-])cc1**

| conformer | shape | energy above the lowest (kJ/mol) |
| --- | --- | --- |
| 1 | C1-N2-C4-S5 65°; N2-C4-S5-C6 -95°; C4-S5-C6-O7 -7°; S5-C6-C8-C9 -88°; C6-C8-C9-C10 -70° | 0.0 |
| 2 | C1-N2-C4-S5 -65°; N2-C4-S5-C6 169°; C4-S5-C6-O7 3°; S5-C6-C8-C9 98°; C6-C8-C9-C10 -110° | 11.7 |
| 3 | C1-N2-C4-S5 71°; N2-C4-S5-C6 -102°; C4-S5-C6-O7 -6°; S5-C6-C8-C9 -99°; C6-C8-C9-C10 -84° | 14.1 |
| 4 | C1-N2-C4-S5 75°; N2-C4-S5-C6 80°; C4-S5-C6-O7 8°; S5-C6-C8-C9 94°; C6-C8-C9-C10 -112° | 15.4 |
| 5 | C1-N2-C4-S5 -65°; N2-C4-S5-C6 -180°; C4-S5-C6-O7 -1°; S5-C6-C8-C9 175°; C6-C8-C9-C10 89° | 16.2 |

**O/N=C(/Cc1cccs1)C1CCC1**

| conformer | shape | energy above the lowest (kJ/mol) |
| --- | --- | --- |
| 1 | H14-O1-N2-C3 -178°; N2-C3-C4-C5 -118°; C3-C4-C5-C6 -132°; N2-C3-C10-C11 -68° | 0.0 |
| 2 | H14-O1-N2-C3 179°; N2-C3-C4-C5 115°; C3-C4-C5-C6 -33°; N2-C3-C10-C11 72° | 0.2 |
| 3 | H14-O1-N2-C3 177°; N2-C3-C4-C5 -105°; C3-C4-C5-C6 44°; N2-C3-C10-C11 -176° | 0.4 |
| 4 | H14-O1-N2-C3 -177°; N2-C3-C4-C5 108°; C3-C4-C5-C6 -48°; N2-C3-C10-C11 -76° | 4.3 |

**O/N=C(\Cc1cccs1)C1CCC1**

| conformer | shape | energy above the lowest (kJ/mol) |
| --- | --- | --- |
| 1 | H14-O1-N2-C3 180°; N2-C3-C4-C5 -94°; C3-C4-C5-C6 -110°; N2-C3-C10-C11 -6° | 0.0 |
| 2 | H14-O1-N2-C3 180°; N2-C3-C4-C5 -111°; C3-C4-C5-C6 -110°; N2-C3-C10-C11 -116° | 0.7 |
| 3 | H14-O1-N2-C3 -176°; N2-C3-C4-C5 -92°; C3-C4-C5-C6 55°; N2-C3-C10-C11 113° | 0.8 |
| 4 | H14-O1-N2-C3 177°; N2-C3-C4-C5 96°; C3-C4-C5-C6 -69°; N2-C3-C10-C11 113° | 0.9 |
| 5 | H14-O1-N2-C3 -177°; N2-C3-C4-C5 -90°; C3-C4-C5-C6 36°; N2-C3-C10-C11 -121° | 1.4 |

**CC[C@H](O)n1nnc(CNc2ccc(Cl)[nH]2)c1S**

| conformer | shape | energy above the lowest (kJ/mol) |
| --- | --- | --- |
| 1 | C1-C2-C3-O4 -178°; C2-C3-O4-H25 -52°; C2-C3-N5-N6 -106°; N7-C8-C9-N10 87°; C8-C9-N10-C11 60° | 0.0 |
| 2 | C1-C2-C3-O4 -62°; C2-C3-O4-H25 -65°; C2-C3-N5-N6 67°; N7-C8-C9-N10 -85°; C8-C9-N10-C11 -60° | 1.5 |
| 3 | C1-C2-C3-O4 179°; C2-C3-O4-H25 -36°; C2-C3-N5-N6 -101°; N7-C8-C9-N10 114°; C8-C9-N10-C11 -74°; hydrogen bond N16-H···N7 2.17 Å | 12.8 |
| 4 | C1-C2-C3-O4 178°; C2-C3-O4-H25 168°; C2-C3-N5-N6 -119°; N7-C8-C9-N10 -111°; C8-C9-N10-C11 50° | 15.7 |
| 5 | C1-C2-C3-O4 -63°; C2-C3-O4-H25 -54°; C2-C3-N5-N6 30°; N7-C8-C9-N10 -61°; C8-C9-N10-C11 -69° | 16.3 |

**C#Cc1nc(C)c(C(=O)OC)c(C=C)c1[C@H](C)[C@H]1CCCC[C@H]1Cl**

| conformer | shape | energy above the lowest (kJ/mol) |
| --- | --- | --- |
| 1 | C5-C7-C8-O9 -67°; C7-C8-O10-C11 177°; C7-C12-C13-C14 -57°; C12-C15-C16-C17 -106°; C15-C16-C18-C19 -164°; C16 on C18 equatorial; Cl24 on C23 axial | 0.0 |
| 2 | C5-C7-C8-O9 103°; C7-C8-O10-C11 178°; C7-C12-C13-C14 -58°; C12-C15-C16-C17 -106°; C15-C16-C18-C19 -164°; C16 on C18 equatorial; Cl24 on C23 axial | 3.7 |
| 3 | C5-C7-C8-O9 -102°; C7-C8-O10-C11 -178°; C7-C12-C13-C14 56°; C12-C15-C16-C17 -105°; C15-C16-C18-C19 -162°; C16 on C18 equatorial; Cl24 on C23 axial | 6.0 |
| 4 | C5-C7-C8-O9 65°; C7-C8-O10-C11 -177°; C7-C12-C13-C14 61°; C12-C15-C16-C17 73°; C15-C16-C18-C19 -163°; C16 on C18 equatorial; Cl24 on C23 axial | 9.9 |
| 5 | C5-C7-C8-O9 -114°; C7-C8-O10-C11 -179°; C7-C12-C13-C14 76°; C12-C15-C16-C17 76°; C15-C16-C18-C19 -167°; C16 on C18 equatorial; Cl24 on C23 axial | 11.9 |

**C#Cc1nc(C)c(C(=O)OC)c(C=C)c1[C@H](C)[C@H]1CCCC[C@@H]1Cl**

| conformer | shape | energy above the lowest (kJ/mol) |
| --- | --- | --- |
| 1 | C5-C7-C8-O9 70°; C7-C8-O10-C11 -178°; C7-C12-C13-C14 53°; C12-C15-C16-C17 34°; C15-C16-C18-C19 62°; C16 on C18 equatorial; Cl24 on C23 equatorial | 0.0 |
| 2 | C5-C7-C8-O9 -68°; C7-C8-O10-C11 177°; C7-C12-C13-C14 -61°; C12-C15-C16-C17 33°; C15-C16-C18-C19 60°; C16 on C18 equatorial; Cl24 on C23 equatorial | 0.5 |
| 3 | C5-C7-C8-O9 70°; C7-C8-O10-C11 -178°; C7-C12-C13-C14 54°; C12-C15-C16-C17 -110°; C15-C16-C18-C19 180°; C16 on C18 axial; Cl24 on C23 axial | 0.8 |
| 4 | C5-C7-C8-O9 -104°; C7-C8-O10-C11 -178°; C7-C12-C13-C14 57°; C12-C15-C16-C17 -107°; C15-C16-C18-C19 -157°; C16 on C18 axial; Cl24 on C23 axial | 1.8 |
| 5 | C5-C7-C8-O9 -103°; C7-C8-O10-C11 -178°; C7-C12-C13-C14 57°; C12-C15-C16-C17 -145°; C15-C16-C18-C19 63°; C16 on C18 equatorial; Cl24 on C23 equatorial | 2.9 |